## Tautomeric equilibria (calculated, gas phase, 298.15 K, from a machine-learned potential, ±2 kJ/mol)

tautomer A: tautomer B | ΔH (A to B) (kJ/mol) | ΔG (A to B) (kJ/mol) | B at equilibrium (%)
- C#CCOC(O)=NCC(=O)O: C#CCOC(=O)NCC(=O)O | -78.7 | -80.3 | >99
- C#CCOC(O)=NC=C(O)O: C#CCOC(=O)NCC(=O)O | -158.1 | -159.9 | >99
- C#CCOC(=O)NC=C(O)O: C#CCOC(=O)NCC(=O)O | -86.2 | -90.5 | >99
- C#CCOC(O)=NCC(C)(C)C: C#CCOC(=O)NCC(C)(C)C | -80.2 | -80.7 | >99
- C#CCOC(O)=NCC1CC1: C#CCOC(=O)NCC1CC1 | -81.4 | -82.8 | >99
- C#CCOC(O)=NCC=C: C#CCOC(=O)NCC=C | -79.4 | -79.8 | >99
- C#CCOC(O)=NCCN: C#CCOC(=O)NCCN | -77.9 | -81.5 | >99
- C#CCOC(O)=NCCc1ccccc1: C#CCOC(=O)NCCc1ccccc1 | -79.7 | -82.5 | >99
- C#CCOC(O)=NCCl: C#CCOC(=O)NCCl | -79.3 | -80.5 | >99
- C#CCOC(O)=NCF: C#CCOC(=O)NCF | -80.6 | -82.0 | >99
- C#CCOC(O)=NCN(C)C: C#CCOC(=O)NCN(C)C | -64.0 | -68.9 | >99
- C#CCOC(O)=NCO: C#CCOC(=O)NCO | -81.0 | -83.2 | >99
- C#CCOC(O)=NCS: C#CCOC(=O)NCS | -80.5 | -82.2 | >99
- C#CCOC(O)=NCS(C)(=O)=O: C#CCOC(=O)NCS(C)(=O)=O | -69.8 | -73.0 | >99